Conformers (computed, gas phase, atoms numbered as in the SMILES, hydrogens last, from a machine-learned potential, ±0.4 kJ/mol)

**O=[N+]([O-])CC[C@@H](Br)c1ccc([N+](=O)[O-])cc1**

| conformer | shape | energy above the lowest (kJ/mol) |
| --- | --- | --- |
| 1 | O1-N2-C4-C5 97°; N2-C4-C5-C6 -66°; C4-C5-C6-Br7 176°; C5-C6-C8-C9 -62°; C10-C11-N12-O13 -180° | 0.0 |
| 2 | O1-N2-C4-C5 -102°; N2-C4-C5-C6 64°; C4-C5-C6-Br7 66°; C5-C6-C8-C9 -57°; C10-C11-N12-O13 1° | 1.8 |
| 3 | O1-N2-C4-C5 54°; N2-C4-C5-C6 78°; C4-C5-C6-Br7 174°; C5-C6-C8-C9 123°; C10-C11-N12-O13 -179° | 4.5 |
| 4 | O1-N2-C4-C5 -96°; N2-C4-C5-C6 174°; C4-C5-C6-Br7 61°; C5-C6-C8-C9 118°; C10-C11-N12-O13 -179° | 5.7 |

**O=[N+]([O-])c1ccc([C@@H](Br)CCC(F)(F)F)cc1**

| conformer | shape | energy above the lowest (kJ/mol) |
| --- | --- | --- |
| 1 | O1-N2-C4-C5 -2°; C6-C7-C8-Br9 118°; C7-C8-C10-C11 58°; C8-C10-C11-C12 70°; C10-C11-C12-F13 -66° | 0.0 |
| 2 | O1-N2-C4-C5 -1°; C6-C7-C8-Br9 107°; C7-C8-C10-C11 173°; C8-C10-C11-C12 180°; C10-C11-C12-F13 59° | 0.0 |
| 3 | O1-N2-C4-C5 179°; C6-C7-C8-Br9 111°; C7-C8-C10-C11 61°; C8-C10-C11-C12 179°; C10-C11-C12-F13 61° | 0.5 |
| 4 | O1-N2-C4-C5 -1°; C6-C7-C8-Br9 120°; C7-C8-C10-C11 177°; C8-C10-C11-C12 -72°; C10-C11-C12-F13 -175° | 0.7 |
| 5 | O1-N2-C4-C5 178°; C6-C7-C8-Br9 -38°; C7-C8-C10-C11 -60°; C8-C10-C11-C12 -180°; C10-C11-C12-F13 60° | 2.9 |

**O=[N+]([O-])c1ccc(CC[C@@H](Br)CF)cc1**

| conformer | shape | energy above the lowest (kJ/mol) |
| --- | --- | --- |
| 1 | O1-N2-C4-C5 178°; C6-C7-C8-C9 73°; C7-C8-C9-C10 57°; C8-C9-C10-Br11 64°; C9-C10-C12-F13 62° | 0.0 |
| 2 | O1-N2-C4-C5 179°; C6-C7-C8-C9 76°; C7-C8-C9-C10 58°; C8-C9-C10-Br11 63°; C9-C10-C12-F13 -55° | 4.2 |
| 3 | O1-N2-C4-C5 0°; C6-C7-C8-C9 107°; C7-C8-C9-C10 -61°; C8-C9-C10-Br11 170°; C9-C10-C12-F13 68° | 6.3 |
| 4 | O1-N2-C4-C5 -179°; C6-C7-C8-C9 119°; C7-C8-C9-C10 -62°; C8-C9-C10-Br11 -51°; C9-C10-C12-F13 56° | 8.0 |
| 5 | O1-N2-C4-C5 0°; C6-C7-C8-C9 91°; C7-C8-C9-C10 -174°; C8-C9-C10-Br11 174°; C9-C10-C12-F13 69° | 9.9 |

**O=[N+]([O-])c1ccc(CCCBr)cc1**

| conformer | shape | energy above the lowest (kJ/mol) |
| --- | --- | --- |
| 1 | O1-N2-C4-C5 178°; C6-C7-C8-C9 76°; C7-C8-C9-C10 58°; C8-C9-C10-Br11 63° | 0.0 |
| 2 | O1-N2-C4-C5 179°; C6-C7-C8-C9 89°; C7-C8-C9-C10 -180°; C8-C9-C10-Br11 -66° | 3.7 |
| 3 | O1-N2-C4-C5 180°; C6-C7-C8-C9 81°; C7-C8-C9-C10 -177°; C8-C9-C10-Br11 66° | 3.8 |
| 4 | O1-N2-C4-C5 0°; C6-C7-C8-C9 71°; C7-C8-C9-C10 63°; C8-C9-C10-Br11 179° | 5.9 |
| 5 | O1-N2-C4-C5 0°; C6-C7-C8-C9 89°; C7-C8-C9-C10 -180°; C8-C9-C10-Br11 180° | 6.3 |

**OB(O)[C@@H](Br)CCS**

| conformer | shape | energy above the lowest (kJ/mol) |
| --- | --- | --- |
| 1 | H9-O1-B2-O3 179°; O1-B2-O3-H10 1°; O1-B2-C4-Br5 7°; B2-C4-C6-C7 173°; C4-C6-C7-S8 -58° | 0.0 |
| 2 | H9-O1-B2-O3 178°; O1-B2-O3-H10 1°; O1-B2-C4-Br5 8°; B2-C4-C6-C7 -58°; C4-C6-C7-S8 178° | 3.1 |
| 3 | H9-O1-B2-O3 1°; O1-B2-O3-H10 179°; O1-B2-C4-Br5 -175°; B2-C4-C6-C7 -56°; C4-C6-C7-S8 179° | 4.0 |
| 4 | H9-O1-B2-O3 4°; O1-B2-O3-H10 -3°; O1-B2-C4-Br5 89°; B2-C4-C6-C7 -174°; C4-C6-C7-S8 -57° | 18.7 |